## Computed bond dissociation enthalpies (isolated molecules, 298.15 K, machine-learned potential, ±0.5 kcal/mol)

### COC1CCC(F)CC1

bond	radicals formed	bond dissociation enthalpy (kcal/mol)
C-O	methyl radical, [CH3] + [O]C1CCC(F)CC1	83.8
C-O	methoxy radical, C[O] + FC1CC[CH]CC1	87.1
C-F	COC1CC[CH]CC1 + fluorine atom, [F]	116.0
C-H	[CH2]OC1CCC(F)CC1 + hydrogen atom, [H]	95.2
C-H	CO[C]1CCC(F)CC1 + hydrogen atom, [H]	95.7
C-H	COC1[CH]CC(F)CC1 + hydrogen atom, [H]	100.8
C-H	COC1C[CH]C(F)CC1 + hydrogen atom, [H]	100.6
C-H	COC1CC[C](F)CC1 + hydrogen atom, [H]	98.7

### COC1CCC(OC(C)=O)CC1

bond	radicals formed	bond dissociation enthalpy (kcal/mol)
C-O	methyl radical, [CH3] + CC(=O)OC1CCC([O])CC1	83.8
C-O	methoxy radical, C[O] + CC(=O)OC1CC[CH]CC1	86.7
C-O	COC1CC[CH]CC1 + CC([O])=O	91.0
C-O	COC1CCC([O])CC1 + acetyl radical, C[C]=O	100.8
C-C	COC1CCC(O[C]=O)CC1 + methyl radical, [CH3]	93.6
C-H	[CH2]OC1CCC(OC(C)=O)CC1 + hydrogen atom, [H]	95.2
C-H	CO[C]1CCC(OC(C)=O)CC1 + hydrogen atom, [H]	95.3
C-H	COC1[CH]CC(OC(C)=O)CC1 + hydrogen atom, [H]	99.4
C-H	COC1C[CH]C(OC(C)=O)CC1 + hydrogen atom, [H]	100.2
C-H	COC1CC[C](OC(C)=O)CC1 + hydrogen atom, [H]	99.4
C-H	[CH2]C(=O)OC1CCC(OC)CC1 + hydrogen atom, [H]	98.4

### COC1CCC(OC)CC1

bond	radicals formed	bond dissociation enthalpy (kcal/mol)
C-O	methyl radical, [CH3] + COC1CCC([O])CC1	83.6
C-O	methoxy radical, C[O] + COC1CC[CH]CC1	86.8
C-H	[CH2]OC1CCC(OC)CC1 + hydrogen atom, [H]	95.5
C-H	CO[C]1CCC(OC)CC1 + hydrogen atom, [H]	95.4
C-H	COC1[CH]CC(OC)CC1 + hydrogen atom, [H]	100.1

### COC1CCC([N+](=O)[O-])CC1

bond	radicals formed	bond dissociation enthalpy (kcal/mol)
C-O	methyl radical, [CH3] + [O]C1CCC([N+](=O)[O-])CC1	84.5
C-O	methoxy radical, C[O] + O=[N+]([O-])C1CC[CH]CC1	86.7
C-H	[CH2]OC1CCC([N+](=O)[O-])CC1 + hydrogen atom, [H]	95.6
C-H	CO[C]1CCC([N+](=O)[O-])CC1 + hydrogen atom, [H]	95.4
C-H	COC1[CH]CC([N+](=O)[O-])CC1 + hydrogen atom, [H]	99.6
C-H	COC1C[CH]C([N+](=O)[O-])CC1 + hydrogen atom, [H]	99.8
C-H	COC1CC[C]([N+](=O)[O-])CC1 + hydrogen atom, [H]	93.8
C-N	COC1CC[CH]CC1 + O=[N+][O-]	63.1

### COC1CCC(c2ccccc2)CC1

bond	radicals formed	bond dissociation enthalpy (kcal/mol)
C-O	methyl radical, [CH3] + [O]C1CCC(c2ccccc2)CC1	83.5
C-O	methoxy radical, C[O] + [CH]1CCC(c2ccccc2)CC1	86.6
C-C	COC1CC[CH]CC1 + phenyl radical, [c]1ccccc1	102.1
C-H	[CH2]OC1CCC(c2ccccc2)CC1 + hydrogen atom, [H]	95.1
C-H	CO[C]1CCC(c2ccccc2)CC1 + hydrogen atom, [H]	95.1
C-H	COC1[CH]CC(c2ccccc2)CC1 + hydrogen atom, [H]	99.7
C-H	COC1C[CH]C(c2ccccc2)CC1 + hydrogen atom, [H]	98.8
C-H	COC1CC[C](c2ccccc2)CC1 + hydrogen atom, [H]	98.0
C-H	COC1CCC(c2[c]cccc2)CC1 + hydrogen atom, [H]	111.8
C-H	COC1CCC(c2c[c]ccc2)CC1 + hydrogen atom, [H]	112.3
C-H	COC1CCC(c2cc[c]cc2)CC1 + hydrogen atom, [H]	112.8

### CS(=O)(=O)C1CCC(C(F)(F)F)CC1

bond	radicals formed	bond dissociation enthalpy (kcal/mol)
C-S	methyl radical, [CH3] + O=[S](=O)C1CCC(C(F)(F)F)CC1	71.4
C-S	C[S](=O)=O + FC(F)(F)C1CC[CH]CC1	71.7
C-C	CS(=O)(=O)C1CC[CH]CC1 + F[C](F)F	100.6
C-F	CS(=O)(=O)C1CCC([C](F)F)CC1 + fluorine atom, [F]	127.8
C-H	[CH2]S(=O)(=O)C1CCC(C(F)(F)F)CC1 + hydrogen atom, [H]	104.7
C-H	CS(=O)(=O)[C]1CCC(C(F)(F)F)CC1 + hydrogen atom, [H]	97.9
C-H	CS(=O)(=O)C1[CH]CC(C(F)(F)F)CC1 + hydrogen atom, [H]	99.6
C-H	CS(=O)(=O)C1C[CH]C(C(F)(F)F)CC1 + hydrogen atom, [H]	100.2
C-H	CS(=O)(=O)C1CC[C](C(F)(F)F)CC1 + hydrogen atom, [H]	100.2

### CS(=O)(=O)C1CCC(C=O)CC1

bond	radicals formed	bond dissociation enthalpy (kcal/mol)
C-S	methyl radical, [CH3] + O=CC1CCC([S](=O)=O)CC1	71.4
C-S	C[S](=O)=O + O=CC1CC[CH]CC1	72.1
C-C	CS(=O)(=O)C1CC[CH]CC1 + formyl radical, [CH]=O	82.7
C-H	[CH2]S(=O)(=O)C1CCC(C=O)CC1 + hydrogen atom, [H]	104.7
C-H	CS(=O)(=O)[C]1CCC(C=O)CC1 + hydrogen atom, [H]	98.1
C-H	CS(=O)(=O)C1[CH]CC(C=O)CC1 + hydrogen atom, [H]	98.1
C-H	CS(=O)(=O)C1C[CH]C(C=O)CC1 + hydrogen atom, [H]	99.6
C-H	CS(=O)(=O)C1CC[C](C=O)CC1 + hydrogen atom, [H]	87.8
C-H	CS(=O)(=O)C1CCC([C]=O)CC1 + hydrogen atom, [H]	89.5

### CS(=O)(=O)C1CCC([N+](=O)[O-])CC1

bond	radicals formed	bond dissociation enthalpy (kcal/mol)
C-S	methyl radical, [CH3] + O=[N+]([O-])C1CCC([S](=O)=O)CC1	71.7
C-S	C[S](=O)=O + O=[N+]([O-])C1CC[CH]CC1	71.2
C-H	[CH2]S(=O)(=O)C1CCC([N+](=O)[O-])CC1 + hydrogen atom, [H]	104.3
C-H	CS(=O)(=O)[C]1CCC([N+](=O)[O-])CC1 + hydrogen atom, [H]	98.1
C-H	CS(=O)(=O)C1[CH]CC([N+](=O)[O-])CC1 + hydrogen atom, [H]	99.9
C-H	CS(=O)(=O)C1C[CH]C([N+](=O)[O-])CC1 + hydrogen atom, [H]	99.5
C-H	CS(=O)(=O)C1CC[C]([N+](=O)[O-])CC1 + hydrogen atom, [H]	95.0
C-N	CS(=O)(=O)C1CC[CH]CC1 + O=[N+][O-]	62.0